Geometry, calculated (isolated molecules, Å, at the energy minimum)

CCO[C@H]1C[C@H](C)N([C@H](C)N)[C@H]1O, C9H20N2O2

33
CCO[C@H]1C[C@H](C)N([C@H](C)N)[C@H]1O C9H20N2O2
C -0.235 -0.828 -0.460
H -0.399 2.891 -1.967
H -1.964 -2.117 1.470
H 0.953 3.018 -4.071
C -0.057 1.465 0.243
N 0.264 -0.789 0.876
H 0.692 -1.836 2.591
C 0.137 0.555 -0.980
O -1.654 -1.006 -0.503
H 0.240 -1.627 -1.028
O -0.697 0.850 -2.083
C 0.470 -3.226 0.993
H 0.839 1.262 -4.245
H 0.479 -4.057 1.693
H -1.148 0.477 1.818
H -1.557 -1.421 2.881
C -0.425 2.092 -2.715
H -1.279 2.274 -3.365
N -1.306 -2.160 2.239
H -0.239 -3.467 0.200
C 0.043 -1.966 1.724
C 0.803 0.915 2.584
H 0.759 2.180 0.351
H 1.461 -3.108 0.558
H 1.838 0.927 2.242
H 0.730 0.231 3.430
H -0.987 2.023 0.142
H 1.183 0.533 -1.290
C 0.856 2.079 -3.526
H 1.736 1.969 -2.895
H -1.959 -0.551 -1.297
H 0.539 1.910 2.942
C -0.116 0.508 1.448

Rotational constants (GHz): 1.378, 0.481, 0.419

CCO[C@H]1C[C@H](C)N([C@H](C)N)[C@@H]1O, C9H20N2O2

33
CCO[C@H]1C[C@H](C)N([C@H](C)N)[C@@H]1O C9H20N2O2
C 1.872 -3.259 1.185
O -2.678 0.367 0.543
C 0.738 2.850 0.331
H 1.705 -1.461 2.352
H -0.135 3.365 0.733
H -2.356 1.549 -2.535
C 1.053 -2.169 1.832
H -0.553 1.425 2.197
H 1.389 0.845 -0.075
H -1.555 -0.936 -0.562
C -1.404 -0.088 0.109
C 0.148 0.769 1.676
H 1.603 3.092 0.949
H 2.554 -2.834 0.452
O 0.320 -1.513 0.815
C -0.392 0.871 -1.936
H -1.461 0.683 -3.791
H 0.695 -0.337 -3.188
H 1.223 -3.972 0.681
N 0.606 -0.173 -2.194
C -1.684 0.712 -2.725
N -0.666 0.993 -0.515
H 0.930 3.232 -0.671
H -1.195 -0.931 2.100
H -2.200 -0.211 -2.464
C 0.503 1.353 0.314
H 1.018 0.622 2.312
C -0.568 -0.522 1.305
H -2.714 1.285 0.264
H 0.068 1.815 -2.239
H 0.358 -2.586 2.570
H 2.455 -3.790 1.937
H 0.324 -1.046 -1.762

Rotational constants (GHz): 0.994, 0.561, 0.523